Bond strengths of C=CCSC[N+](=O)[O-], computed (isolated molecules, 298.15 K, machine-learned potential, ±0.5 kcal/mol)

bond: radicals formed | bond dissociation enthalpy (kcal/mol)
- C-N: [CH2]SCC=C + O=[N+][O-] | 53.5
- C-S: [CH2]C=C (allyl radical) + O=[N+]([O-])C[S] | 63.5
- C-S: C=CC[S] + [CH2][N+](=O)[O-] | 74.8
- C-H: C=C[CH]SC[N+](=O)[O-] + [H] (hydrogen atom) | 85.2
- C-H: C=CCS[CH][N+](=O)[O-] + [H] (hydrogen atom) | 91.3
- C-C: [CH]=C (vinyl radical) + [CH2]SC[N+](=O)[O-] | 97.1
- C-H: C=[C]CSC[N+](=O)[O-] + [H] (hydrogen atom) | 109.5
- C-H: [CH]=CCSC[N+](=O)[O-] + [H] (hydrogen atom) | 112.0